Conformers, calculated (isolated molecules, atoms numbered as in the SMILES, hydrogens last, from a machine-learned potential, ±0.1 kcal/mol)

**O=C(/C=C\C[N+](=O)[O-])CS**

| conformer | shape | ΔE (kcal/mol) |
| --- | --- | --- |
| 1 | O1-C2-C3-C4 0°; C3-C4-C5-N6 178°; C4-C5-N6-O7 -154°; O1-C2-C9-S10 -109°; C2-C9-S10-H17 60° | 0.00 |
| 2 | O1-C2-C3-C4 8°; C3-C4-C5-N6 172°; C4-C5-N6-O7 31°; O1-C2-C9-S10 108°; C2-C9-S10-H17 -61° | 0.00 |
| 3 | O1-C2-C3-C4 -3°; C3-C4-C5-N6 -179°; C4-C5-N6-O7 22°; O1-C2-C9-S10 -110°; C2-C9-S10-H17 61° | 0.01 |

**O=C(/C=C/C[N+](=O)[O-])Cc1ccccc1**

| conformer | shape | ΔE (kcal/mol) |
| --- | --- | --- |
| 1 | O1-C2-C3-C4 -177°; C3-C4-C5-N6 128°; C4-C5-N6-O7 48°; O1-C2-C9-C10 103°; C2-C9-C10-C11 127° | 0.00 |
| 2 | O1-C2-C3-C4 176°; C3-C4-C5-N6 -126°; C4-C5-N6-O7 125°; O1-C2-C9-C10 108°; C2-C9-C10-C11 125° | 0.22 |
| 3 | O1-C2-C3-C4 1°; C3-C4-C5-N6 1°; C4-C5-N6-O7 92°; O1-C2-C9-C10 114°; C2-C9-C10-C11 -65° | 0.33 |
| 4 | O1-C2-C3-C4 8°; C3-C4-C5-N6 -119°; C4-C5-N6-O7 113°; O1-C2-C9-C10 117°; C2-C9-C10-C11 115° | 0.46 |